## Calculated enthalpies of isomers (isolated molecules, 298.15 K)

### C7H7NO2S (±0.2 kcal/mol)

isomer: ΔH relative to the lowest isomer listed (kcal/mol)
CC#C[C@H]1C(=O)NC(=O)[C@@H]1S: 0.0
CC#C[C@H]1C(=O)NC(=O)[C@H]1S: 0.3

### C5H9NO3 (±0.4 kcal/mol)

CO/C(C)=N/CC(=O)O: 0.0
CO/C(CO)=N/CC=O: 30.4
O=[N+]([O-])C/C=C\CCO: 78.9

### C21H29NOS (±1 kcal/mol)

CCCSC#Cc1cccc(C[C@H]2CCC[C@H](NC(C)=O)CC2)c1: 0.0
CC(C)(C)[C@]1(C#C[C@H]2CC[C@@H]3c4cc[nH]c4CC[C@H]3O2)CCSC1: 13.6

### C13H15N3O2 (±0.3 kcal/mol)

CO[C@H]1COC[C@@H]1Nc1cccc2nccnc12: 0.0
CO[C@H]1COC[C@H]1Nc1cccc2nccnc12: 1.0